Computed reaction energies (gas phase, 298.15 K, from a machine-learned potential, ±3 kJ/mol)

reaction	reaction enthalpy (kJ/mol)
O=[N+]([O-])C=CC=Cc1ccncc1 + ethylene, C=C ⇌ O=[N+]([O-])C1C=CC(c2ccncc2)CC1	-161
O=[N+]([O-])C=CC=Cc1ccncc1 + hydrogen bromide, Br ⇌ O=[N+]([O-])C(Br)CC=Cc1ccncc1	-35
O=[N+]([O-])c1ccc(C=CC=CCF)cc1 + hydrogen chloride, Cl ⇌ O=[N+]([O-])c1ccc(C=CCC(Cl)CF)cc1	-46
O=[N+]([O-])c1ccc(C=CC=CCF)cc1 + 1,3-butadiene, C=CC=C ⇌ O=[N+]([O-])c1ccc(C2CC=CCC2C=CCF)cc1	-139
OCC=CC=COC(F)(F)F + hydrogen chloride, Cl ⇌ OCCC(Cl)C=COC(F)(F)F	-47
OCC=CC=COC(F)(F)F + chlorine, ClCl ⇌ OC(Cl)C=CC=COC(F)(F)F + hydrogen chloride, Cl	-138